# Electron affinities of radicals (calculated, isolated molecules, 298.15 K, machine-learned potential, ±1.9 kJ/mol)

{"radical": "C=C[C](C=O)C(F)F", "anion": "C=C[C-](C=O)C(F)F", "electron_affinity_kj_per_mol": 240}